Bond strengths, computed (gas phase, 298.15 K, some bonds left out)

CBCl (±0.4 kcal/mol)

bond: radicals formed; bond dissociation enthalpy (kcal/mol)
B-Cl: [BH]C + [Cl]; 125.3
C-B: [CH3] + [BH]Cl; 105.4
C-H: [CH2]BCl + [H]; 95.7

C=CCOc1cccc(C(=O)O)c1 (±0.6 kcal/mol)

C-H: C=CCOc1cc[c]c(C(=O)O)c1 + [H]; 114.7
C-H: C=CCOc1[c]c(C(=O)O)ccc1 + [H]; 113.9
C-H: C=CCOc1[c]ccc(C(=O)O)c1 + [H]; 113.2
C-H: C=CCOc1c[c]cc(C(=O)O)c1 + [H]; 112.9
C-H: [CH]=CCOc1cccc(C(=O)O)c1 + [H]; 111.6
C-O: C=CCOc1cccc([C]=O)c1 + [OH]; 109.4
O-H: C=CCOc1cccc(C([O])=O)c1 + [H]; 109.4
C-H: C=[C]COc1cccc(C(=O)O)c1 + [H]; 109.1
C-C: C=CCOc1c[c]ccc1 + O=[C]O; 107.0
C-O: C=CC[O] + O=C(O)c1c[c]ccc1; 102.6
C-C: [CH]=C + [CH2]Oc1cccc(C(=O)O)c1; 98.3
C-H: C=C[CH]Oc1cccc(C(=O)O)c1 + [H]; 82.3
C-O: [CH2]C=C + [O]c1cccc(C(=O)O)c1; 53.4

CC(=O)Nc1ccc2ccc(N(C)C)cc2n1 (±0.6 kcal/mol)

C-H: CC(=O)Nc1[c]cc2ccc(N(C)C)cc2n1 + [H]; 114.2
C-H: CC(=O)Nc1ccc2ccc(N(C)C)[c]c2n1 + [H]; 114.0
C-H: CC(=O)Nc1ccc2[c]cc(N(C)C)cc2n1 + [H]; 112.7
C-H: CC(=O)Nc1c[c]c2ccc(N(C)C)cc2n1 + [H]; 112.6
C-H: CC(=O)Nc1ccc2c[c]c(N(C)C)cc2n1 + [H]; 111.2
C-N: CC([NH])=O + CN(C)c1ccc2cc[c]nc2c1; 109.9
N-H: CC(=O)[N]c1ccc2ccc(N(C)C)cc2n1 + [H]; 101.2
C-H: [CH2]C(=O)Nc1ccc2ccc(N(C)C)cc2n1 + [H]; 98.0
C-N: CC(=O)Nc1ccc2cc[c]cc2n1 + C[N]C; 95.5
C-H: [CH2]N(C)c1ccc2ccc(NC(C)=O)nc2c1 + [H]; 90.1
C-C: [CH3] + CN(C)c1ccc2ccc(N[C]=O)nc2c1; 88.2
C-N: C[C]=O + CN(C)c1ccc2ccc([NH])nc2c1; 87.0
C-N: C[N]c1ccc2ccc(NC(C)=O)nc2c1 + [CH3]; 70.0

C#Cc1ncsc1OC(OC)c1c(S(C)(=O)=O)noc1S(C)(=O)=O (±0.8 kcal/mol)

C-C: [C]#C + COC(Oc1[c]ncs1)c1c(S(C)(=O)=O)noc1S(C)(=O)=O; 143.8
C-H: [C]#Cc1ncsc1OC(OC)c1c(S(C)(=O)=O)noc1S(C)(=O)=O + [H]; 128.1
C-C: C#Cc1ncsc1O[CH]OC + CS(=O)(=O)c1[c]c(S(C)(=O)=O)on1; 114.4
C-H: C#Cc1n[c]sc1OC(OC)c1c(S(C)(=O)=O)noc1S(C)(=O)=O + [H]; 110.4
C-O: C#Cc1[c]scn1 + COC([O])c1c(S(C)(=O)=O)noc1S(C)(=O)=O; 106.5
C-H: C#Cc1ncsc1OC(OC)c1c(S([CH2])(=O)=O)noc1S(C)(=O)=O + [H]; 105.1
C-H: C#Cc1ncsc1OC(OC)c1c(S(C)(=O)=O)noc1S([CH2])(=O)=O + [H]; 104.5
C-H: C#Cc1ncsc1OC(O[CH2])c1c(S(C)(=O)=O)noc1S(C)(=O)=O + [H]; 99.3
C-H: C#Cc1ncsc1O[C](OC)c1c(S(C)(=O)=O)noc1S(C)(=O)=O + [H]; 91.8
C-O: C#Cc1ncsc1OC([O])c1c(S(C)(=O)=O)noc1S(C)(=O)=O + [CH3]; 87.1
C-S: C#Cc1ncsc1OC(OC)c1[c]noc1S(C)(=O)=O + C[S](=O)=O; 82.5
C-O: C#Cc1ncsc1O[CH]c1c(S(C)(=O)=O)noc1S(C)(=O)=O + C[O]; 81.7
C-S: C#Cc1ncsc1OC(OC)c1[c]onc1S(C)(=O)=O + C[S](=O)=O; 81.4
C-S: C#Cc1ncsc1OC(OC)c1c([S](=O)=O)noc1S(C)(=O)=O + [CH3]; 77.2
C-S: C#Cc1ncsc1OC(OC)c1c(S(C)(=O)=O)noc1[S](=O)=O + [CH3]; 74.8
C-O: C#Cc1ncsc1[O] + CO[CH]c1c(S(C)(=O)=O)noc1S(C)(=O)=O; 43.2

O=C(OC(F)F)C1(CO)OCCC(O)C1Cl (±0.6 kcal/mol)

C-F: O=C(O[CH]F)C1(CO)OCCC(O)C1Cl + [F]; 124.8
O-H: [O]CC1(C(=O)OC(F)F)OCCC(O)C1Cl + [H]; 107.5
O-H: [O]C1CCOC(CO)(C(=O)OC(F)F)C1Cl + [H]; 107.4
C-H: O=C(O[C](F)F)C1(CO)OCCC(O)C1Cl + [H]; 105.9
C-H: O=C(OC(F)F)C1(CO)OC[CH]C(O)C1Cl + [H]; 102.1
C-O: O=[C]C1(CO)OCCC(O)C1Cl + [O]C(F)F; 99.4
C-O: [O]C(=O)C1(CO)OCCC(O)C1Cl + F[CH]F; 98.3
C-H: O=C(OC(F)F)C1(CO)O[CH]CC(O)C1Cl + [H]; 96.5
C-O: [CH2]C1(C(=O)OC(F)F)OCCC(O)C1Cl + [OH]; 96.4
C-H: O=C(OC(F)F)C1(CO)OCCC(O)[C]1Cl + [H]; 96.4
C-H: O=C(OC(F)F)C1(CO)OCC[C](O)C1Cl + [H]; 96.2
C-H: O=C(OC(F)F)C1([CH]O)OCCC(O)C1Cl + [H]; 94.8
C-O: O=C(OC(F)F)C1(CO)OCC[CH]C1Cl + [OH]; 94.5
C-Cl: O=C(OC(F)F)C1(CO)[CH]C(O)CCO1 + [Cl]; 82.8

CSc1cccc2ccc(C(C)=O)cc12 (±0.6 kcal/mol)

C-H: CSc1cc[c]c2ccc(C(C)=O)cc12 + [H]; 113.4
C-H: CSc1cccc2c[c]c(C(C)=O)cc12 + [H]; 113.0
C-H: CSc1cccc2[c]cc(C(C)=O)cc12 + [H]; 113.0
C-H: CSc1c[c]cc2ccc(C(C)=O)cc12 + [H]; 112.8
C-H: CSc1[c]ccc2ccc(C(C)=O)cc12 + [H]; 111.4
C-H: CSc1cccc2ccc(C(C)=O)[c]c12 + [H]; 110.6
C-C: CSc1cccc2cc[c]cc12 + C[C]=O; 98.6
C-H: [CH2]C(=O)c1ccc2cccc(SC)c2c1 + [H]; 96.6
C-H: [CH2]Sc1cccc2ccc(C(C)=O)cc12 + [H]; 93.9
C-S: C[S] + CC(=O)c1ccc2ccc[c]c2c1; 86.4
C-C: CSc1cccc2ccc([C]=O)cc12 + [CH3]; 85.3
C-S: [CH3] + CC(=O)c1ccc2cccc([S])c2c1; 65.2

Cc1ccc2cc(CN)oc2c1 (±0.5 kcal/mol)

C-H: Cc1ccc2[c]c(CN)oc2c1 + [H]; 119.9
C-H: Cc1[c]c2oc(CN)cc2cc1 + [H]; 114.8
C-H: Cc1c[c]c2cc(CN)oc2c1 + [H]; 113.2
C-H: Cc1[c]cc2cc(CN)oc2c1 + [H]; 113.0
C-C: Cc1ccc2c[c]oc2c1 + [CH2]N; 105.0
C-C: [CH3] + NCc1cc2cc[c]cc2o1; 103.3
N-H: Cc1ccc2cc(C[NH])oc2c1 + [H]; 101.2
C-H: [CH2]c1ccc2cc(CN)oc2c1 + [H]; 88.6
C-H: Cc1ccc2cc([CH]N)oc2c1 + [H]; 79.8
C-N: [CH2]c1cc2ccc(C)cc2o1 + [NH2]; 69.7